## Calculated enthalpies of homolysis (gas phase, 298.15 K, machine-learned potential, ±0.02 eV)

### NCc1ccc(N)s1

bond: radicals formed, enthalpy of homolysis (eV)
C-N: [NH2] + [CH2]c1ccc(N)s1, 2.992
C-C: [CH2]N + Nc1cc[c]s1, 4.353
C-N: NCc1cc[c]s1 + [NH2], 4.526
N-H: [NH]Cc1ccc(N)s1 + [H], 4.368
C-H: N[CH]c1ccc(N)s1 + [H], 3.443
C-H: NCc1[c]cc(N)s1 + [H], 4.977
C-H: NCc1c[c]c(N)s1 + [H], 5.020
N-H: [NH]c1ccc(CN)s1 + [H], 3.473

### Nc1ccc(F)s1

C-N: [NH2] + Fc1cc[c]s1, 4.528
C-F: Nc1cc[c]s1 + [F], 5.353
N-H: [NH]c1ccc(F)s1 + [H], 3.434
C-H: Nc1[c]cc(F)s1 + [H], 5.024
C-H: Nc1c[c]c(F)s1 + [H], 5.091

### O=Cc1ccc(C=O)s1

C-C: [CH]=O + O=Cc1cc[c]s1, 4.437
C-H: O=[C]c1ccc(C=O)s1 + [H], 3.929
C-H: O=Cc1[c]cc(C=O)s1 + [H], 5.040

### O=Cc1ccc(CO)s1

C-C: [CH]=O + OCc1cc[c]s1, 4.490
C-C: O=Cc1cc[c]s1 + [CH2]O, 4.472
C-O: [CH2]c1ccc(C=O)s1 + [OH], 3.315
C-H: O=[C]c1ccc(CO)s1 + [H], 3.893
C-H: O=Cc1[c]cc(CO)s1 + [H], 5.023
C-H: O=Cc1c[c]c(CO)s1 + [H], 4.998
C-H: O=Cc1ccc([CH]O)s1 + [H], 3.444
O-H: [O]Cc1ccc(C=O)s1 + [H], 4.569

### O=Cc1cccs1

C-C: [CH]=O + [c]1cccs1, 4.533
C-H: O=[C]c1cccs1 + [H], 3.914
C-H: O=Cc1[c]ccs1 + [H], 5.031
C-H: O=Cc1c[c]cs1 + [H], 5.025
C-H: O=Cc1cc[c]s1 + [H], 5.089

### O=[N+]([O-])c1ccc(F)s1

C-F: O=[N+]([O-])c1cc[c]s1 + [F], 5.372
C-H: O=[N+]([O-])c1[c]cc(F)s1 + [H], 5.142
C-H: O=[N+]([O-])c1c[c]c(F)s1 + [H], 5.136
C-N: O=[N+][O-] + Fc1cc[c]s1, 3.238

### O=[N+]([O-])c1cccs1

C-H: O=[N+]([O-])c1[c]ccs1 + [H], 5.135
C-H: O=[N+]([O-])c1c[c]cs1 + [H], 5.037
C-H: O=[N+]([O-])c1cc[c]s1 + [H], 5.103
C-N: O=[N+][O-] + [c]1cccs1, 3.233

### OCc1ccc(Br)s1

C-O: [OH] + [CH2]c1ccc(Br)s1, 3.393
C-C: [CH2]O + Brc1cc[c]s1, 4.519
C-Br: OCc1cc[c]s1 + [Br], 3.620
O-H: [O]Cc1ccc(Br)s1 + [H], 4.615
C-H: O[CH]c1ccc(Br)s1 + [H], 3.542
C-H: OCc1[c]cc(Br)s1 + [H], 4.998
C-H: OCc1c[c]c(Br)s1 + [H], 5.067